Computed enthalpies of isomers (isolated molecules, 298.15 K)

C10H10FNO2 (±1 kJ/mol)

isomer: enthalpy above the lowest of these (kJ/mol)
O=C(/C=C/c1ccncc1)OCCF: 0
O=C(/C=C\c1ccncc1)OCCF: 20

C6H7ClO3 (±1.9 kJ/mol)

O=C(O)CC(=O)/C=C/CCl: 0
O=C(O)C/C=C/C(=O)CCl: 4
CC(=O)CC(=O)/C=C(\O)Cl: 11
O=C[C@@H](Cl)/C=C/CC(=O)O: 28
C#CCOC(=O)OCCCl: 158

C9H15NO3 (±1 kJ/mol)

CO/C(CC1CC1)=N/CCC(=O)O: 0
CO/C(CC1CC1)=N\CCC(=O)O: 11

C11H11NO (±2 kJ/mol)

O=C1C=CC[C@@H](c2ccncc2)C1: 0
N#C[C@@H]1CO[C@@H](c2ccccc2)C1: 15
N#C[C@@H]1C[C@H](c2ccccc2)CO1: 24

C6H9ClO2 (±0.8 kJ/mol)

O=C1[C@@H](CCl)CC[C@@H]1O: 0
O=C1[C@@H](CCl)CC[C@H]1O: 3

C10H11NO3 (±1 kJ/mol)

Nc1ccc(/C(O)=C/C(=O)CO)cc1: 0
Nc1ccc(/C(O)=C\C(=O)CO)cc1: 52

C12H14FNO (±1 kJ/mol)

CC(=O)CN(C)/C=C/c1ccc(F)cc1: 0
CC(=O)CN(C)/C=C\c1ccc(F)cc1: 13

C7H13BO5 (±1 kJ/mol)

O=C[C@@H]1C[C@H](B(O)OCCO)CO1: 0
O=C[C@@H]1C[C@@H](B(O)OCCO)CO1: 9